Calculated tautomeric equilibria (gas phase, 298.15 K, ±2 kJ/mol)

tautomer A	tautomer B	ΔH (A to B) (kJ/mol)	ΔG (A to B) (kJ/mol)
Cc1ccc2c(C(N)=O)c[nH]c2c1	Cc1ccc2c(c1)N=CC2C(=N)O	101.4	101.6
Cc1ccc2c(C(N)=O)c[nH]c2c1	Cc1ccc2c(c1)N=CC2=C(N)O	94.2	93.4
Cc1ccc2c(C(N)=O)c[nH]c2c1	Cc1ccc2c(C(=N)O)c[nH]c2c1	46.4	47.2
Cc1ccc2c(C(N)=O)c[nH]c2c1	Cc1ccc2c(c1)N=CC2C(N)=O	51.0	49.6